Computed bond strengths (isolated molecules, 298.15 K, from a machine-learned potential, ±2 kJ/mol)

C#CCC1CCC(C(C)=O)C1

bond	radicals formed	bond dissociation enthalpy (kJ/mol)
C-C	[C]#C + [CH2]C1CCC(C(C)=O)C1	525
C-C	C#C[CH2] + CC(=O)C1C[CH]CC1	320
C-C	C#CCC1C[CH]CC1 + acetyl radical (C[C]=O)	337
C-C	C#CCC1CCC([C]=O)C1 + methyl radical ([CH3])	354
C-H	[C]#CCC1CCC(C(C)=O)C1 + hydrogen atom ([H])	557
C-H	C#C[CH]C1CCC(C(C)=O)C1 + hydrogen atom ([H])	373
C-H	C#CC[C]1CCC(C(C)=O)C1 + hydrogen atom ([H])	403
C-H	C#CCC1[CH]CC(C(C)=O)C1 + hydrogen atom ([H])	411
C-H	C#CCC1C[CH]C(C(C)=O)C1 + hydrogen atom ([H])	402
C-H	C#CCC1CC[C](C(C)=O)C1 + hydrogen atom ([H])	363
C-H	C#CCC1CCC(C([CH2])=O)C1 + hydrogen atom ([H])	404
C-H	C#CCC1[CH]C(C(C)=O)CC1 + hydrogen atom ([H])	404

CS(=O)(=O)OCCOc1ccccc1

bond	radicals formed	bond dissociation enthalpy (kJ/mol)
C-S	methyl radical ([CH3]) + O=[S](=O)OCCOc1ccccc1	327
O-S	C[S](=O)=O + [O]CCOc1ccccc1	342
C-O	CS([O])(=O)=O + [CH2]COc1ccccc1	370
C-C	[CH2]OS(C)(=O)=O + [CH2]Oc1ccccc1	371
C-O	[CH2]COS(C)(=O)=O + phenoxy radical ([O]c1ccccc1)	284
C-O	CS(=O)(=O)OCC[O] + phenyl radical ([c]1ccccc1)	429
C-H	[CH2]S(=O)(=O)OCCOc1ccccc1 + hydrogen atom ([H])	438
C-H	CS(=O)(=O)O[CH]COc1ccccc1 + hydrogen atom ([H])	415
C-H	CS(=O)(=O)OC[CH]Oc1ccccc1 + hydrogen atom ([H])	401
C-H	CS(=O)(=O)OCCOc1[c]cccc1 + hydrogen atom ([H])	471
C-H	CS(=O)(=O)OCCOc1c[c]ccc1 + hydrogen atom ([H])	471
C-H	CS(=O)(=O)OCCOc1cc[c]cc1 + hydrogen atom ([H])	476